**Calculated conformers (isolated molecules, atoms numbered as in the SMILES, hydrogens last, ±0.004 eV)**

**CC(=O)OC[C@H](O)CC(F)(F)F**

conformer,shape,ΔE (eV)
1,C1-C2-O4-C5 -173°; C2-O4-C5-C6 -83°; O4-C5-C6-O7 80°; C5-C6-O7-H19 -20°; C5-C6-C8-C9 -67°; hydrogen bond O7-H···O3 1.88 Å,0.000
2,C1-C2-O4-C5 179°; C2-O4-C5-C6 180°; O4-C5-C6-O7 -58°; C5-C6-O7-H19 52°; C5-C6-C8-C9 -68°,0.033
3,C1-C2-O4-C5 -176°; C2-O4-C5-C6 -90°; O4-C5-C6-O7 62°; C5-C6-O7-H19 22°; C5-C6-C8-C9 -166°; hydrogen bond O7-H···O3 2.05 Å,0.047
4,C1-C2-O4-C5 -180°; C2-O4-C5-C6 -180°; O4-C5-C6-O7 -59°; C5-C6-O7-H19 57°; C5-C6-C8-C9 -164°,0.053
5,C1-C2-O4-C5 179°; C2-O4-C5-C6 -178°; O4-C5-C6-O7 70°; C5-C6-O7-H19 -179°; C5-C6-C8-C9 -164°,0.054

**CC(=O)OC[C@H](O)CC=O**

conformer,shape,ΔE (eV)
1,C1-C2-O4-C5 -176°; C2-O4-C5-C6 -94°; O4-C5-C6-O7 -169°; C5-C6-O7-H17 -74°; C5-C6-C8-C9 61°; hydrogen bond O7-H···O10 2.02 Å,0.000
2,C1-C2-O4-C5 -177°; C2-O4-C5-C6 -90°; O4-C5-C6-O7 60°; C5-C6-O7-H17 24°; C5-C6-C8-C9 -70°; hydrogen bond O7-H···O3 2.06 Å,0.022
3,C1-C2-O4-C5 179°; C2-O4-C5-C6 -81°; O4-C5-C6-O7 -69°; C5-C6-O7-H17 173°; C5-C6-C8-C9 179°; hydrogen bond O7-H···O10 2.15 Å,0.029
4,C1-C2-O4-C5 179°; C2-O4-C5-C6 84°; O4-C5-C6-O7 177°; C5-C6-O7-H17 173°; C5-C6-C8-C9 179°; hydrogen bond O7-H···O10 2.15 Å,0.030
5,C1-C2-O4-C5 179°; C2-O4-C5-C6 -179°; O4-C5-C6-O7 69°; C5-C6-O7-H17 173°; C5-C6-C8-C9 -177°; hydrogen bond O7-H···O10 2.14 Å,0.036

**CC(=O)OC[C@H](O)CCc1ccccc1**

conformer,shape,ΔE (eV)
1,C1-C2-O4-C5 -178°; C2-O4-C5-C6 -89°; O4-C5-C6-O7 60°; C5-C6-O7-H22 24°; C5-C6-C8-C9 180°; hydrogen bond O7-H···O3 2.05 Å,0.000
2,C1-C2-O4-C5 -179°; C2-O4-C5-C6 -180°; O4-C5-C6-O7 -60°; C5-C6-O7-H22 55°; C5-C6-C8-C9 -180°,0.004
3,C1-C2-O4-C5 -175°; C2-O4-C5-C6 172°; O4-C5-C6-O7 68°; C5-C6-O7-H22 -59°; C5-C6-C8-C9 -56°,0.067
4,C1-C2-O4-C5 176°; C2-O4-C5-C6 75°; O4-C5-C6-O7 -92°; C5-C6-O7-H22 41°; C5-C6-C8-C9 179°; hydrogen bond O7-H···O3 1.90 Å,0.085
5,C1-C2-O4-C5 180°; C2-O4-C5-C6 -89°; O4-C5-C6-O7 -62°; C5-C6-O7-H22 52°; C5-C6-C8-C9 60°,0.087

**CC(C)(C)CC(O)CC(C)(C)C**

conformer,shape,ΔE (eV)
1,C1-C2-C5-C6 49°; C2-C5-C6-O7 62°; C5-C6-O7-H25 59°; C5-C6-C8-C9 178°; C6-C8-C9-C10 -164°,0.000
2,C1-C2-C5-C6 -175°; C2-C5-C6-O7 77°; C5-C6-O7-H25 178°; C5-C6-C8-C9 159°; C6-C8-C9-C10 171°,0.017
3,C1-C2-C5-C6 -176°; C2-C5-C6-O7 -142°; C5-C6-O7-H25 -176°; C5-C6-C8-C9 -159°; C6-C8-C9-C10 -52°,0.023
4,C1-C2-C5-C6 -56°; C2-C5-C6-O7 -146°; C5-C6-O7-H25 56°; C5-C6-C8-C9 -163°; C6-C8-C9-C10 180°,0.035
5,C1-C2-C5-C6 -40°; C2-C5-C6-O7 167°; C5-C6-O7-H25 64°; C5-C6-C8-C9 -179°; C6-C8-C9-C10 -166°,0.077